One bond to hydrogen stretched or pressed: calculated positions (Å) and forces (eV/Å, ±0.009); atoms in the order of the SMILES, hydrogens last

molecule                 bond     relaxed length (Å)  length (Å)  force on H, away from its neighbour (eV/Å)  energy above the relaxed shape (eV)
CCC(=O)/C=C/c1ccc(N)cc1  N11–H23  1.006               0.885       8.238                                       0.436

CCC(=O)/C=C/c1ccc(N)cc1

26
positions, forces
C 3.407 3.517 1.747 0.000 -0.002 0.005
C 2.423 2.368 1.845 -0.006 0.003 0.009
C 1.772 2.023 0.524 0.016 -0.008 0.009
O 2.022 2.643 -0.492 -0.007 0.012 -0.018
C 0.824 0.886 0.548 0.005 0.003 0.000
C 0.192 0.500 -0.572 -0.002 0.029 -0.021
C -0.753 -0.596 -0.725 -0.014 -0.045 0.016
C -1.120 -1.450 0.324 0.021 0.019 -0.002
C -2.011 -2.487 0.126 -0.002 0.008 -0.004
C -2.571 -2.715 -1.136 -0.025 0.047 0.120
N -3.506 -3.729 -1.320 0.923 2.448 7.585
C -2.218 -1.869 -2.188 -0.033 -0.056 -0.003
C -1.323 -0.832 -1.979 0.036 0.026 -0.008
H 2.915 4.417 1.384 -0.005 -0.005 0.001
H 4.204 3.280 1.045 0.005 0.002 -0.002
H 3.850 3.730 2.718 -0.005 -0.005 -0.002
H 2.904 1.461 2.221 0.002 0.006 -0.003
H 1.620 2.588 2.556 0.004 0.002 -0.002
H 0.670 0.386 1.496 -0.001 -0.007 0.009
H 0.413 1.073 -1.467 0.002 -0.008 0.010
H -0.700 -1.305 1.311 -0.002 0.002 -0.009
H -2.283 -3.131 0.953 -0.001 0.002 -0.008
H -3.587 -4.012 -2.155 -0.864 -2.562 -7.783
H -3.430 -4.494 -0.672 -0.030 0.088 0.094
H -2.647 -2.026 -3.169 -0.004 0.008 -0.003
H -1.054 -0.188 -2.807 -0.009 -0.008 0.010